Geometry of O=Cc1coc([N+](=O)[O-])n1, C4H2N2O4, calculated (gas phase, Å, at the energy minimum):

12
O=Cc1coc([N+](=O)[O-])n1 C4H2N2O4
C 0.029 0.663 -0.896
C -0.777 0.364 1.038
N 0.577 -0.443 -0.552
H -1.376 0.607 1.894
C 0.419 -1.838 1.522
H 1.121 -2.533 1.040
C 0.060 -0.659 0.719
O -0.801 1.228 -0.009
N 0.213 1.370 -2.152
O 0.966 0.854 -2.954
O -0.025 -2.027 2.630
O -0.406 2.413 -2.282

Rotational constants (GHz): 4.589, 0.767, 0.657